Isomers of C6H6N2O2 (computed, isolated molecules, 298.15 K, machine-learned potential, ±1.9 kJ/mol):

isomer	relative enthalpy (kJ/mol)
Nc1cncc(C(=O)O)c1	0.0
NC(=O)c1cncc(O)c1	18.2
C=Cc1cc(C(=O)O)n[nH]1	95.8
CC(=O)c1cc(C=O)n[nH]1	112.9
CC(=O)c1cc(C=O)[nH]n1	115.3
COc1cc(CC#N)on1	262.5